Computed bond lengths and angles of CC(=O)NCC(=O)/C=C(\O)S(C)(=O)=O (isolated molecules, atoms numbered as in the SMILES, hydrogens last):

bond	length (Å)
C1-C2	1.507
C2=O3	1.218
C2-N4	1.358
N4-C5	1.432
C5-C6	1.503
C6=O7	1.234
C6-C8	1.452
C8=C9	1.349
C9-O10	1.323
C9-S11	1.791
S11-C12	1.760
S11=O13	1.430
S11=O14	1.428
C1-H15	1.088
C1-H16	1.086
C1-H17	1.088
N4-H18	1.005
C5-H19	1.094
C5-H20	1.094
C8-H21	1.078
O10-H22	0.989
C12-H23	1.088
C12-H24	1.086
C12-H25	1.086

angle	value (degrees)
C1-C2-O3	122.8
C1-C2-N4	115.8
O3-C2-N4	121.4
C2-N4-C5	120.4
N4-C5-C6	110.4
C5-C6-O7	120.7
C5-C6-C8	117.5
O7-C6-C8	121.8
C6-C8-C9	119.1
C8-C9-O10	126.3
C8-C9-S11	120.2
O10-C9-S11	113.4
C9-S11-C12	102.3
C9-S11-O13	106.8